**Computed vibrations (isolated molecules, harmonic)**

c1ccc(CCOc2ccccc2)cc1, C14H14O:

Vibrational wavenumbers, cm⁻¹: 22, 32, 48, 72, 150, 151, 228, 239, 312, 347, 411, 420, 446, 508, 516, 576, 615, 623, 629, 703, 712, 764, 766, 808, 814, 836, 860, 864, 899, 928, 978, 988, 996, 1006, 1014, 1019, 1044, 1046, 1050, 1082, 1098, 1106, 1112, 1170, 1173, 1194, 1199, 1224, 1231, 1281, 1315, 1319, 1335, 1336, 1360, 1363, 1423, 1488, 1491, 1500, 1523, 1534, 1537, 1633, 1637, 1653, 1655, 3006, 3052, 3057, 3110, 3169, 3171, 3183, 3186, 3190, 3196, 3204, 3207, 3211, 3220
Zero-point energy: 637 kJ/mol
Entropy at 298.15 K (vibrations below 60 cm^-1 counted as 60): 471.9 J/(mol K)
Rotational constants (GHz): 1.991, 0.214, 0.208

NNc1ccccc1C(=O)/C=N\[C@H]1C[C@@H](F)C[C@H]1OC(F)(F)F, C14H15F4N3O2:

Vibrational wavenumbers, cm⁻¹: 11, 18, 22, 26, 44, 49, 59, 97, 123, 125, 144, 166, 206, 226, 236, 258, 290, 298, 332, 371, 397, 405, 417, 441, 449, 457, 478, 525, 529, 547, 594, 621, 623, 637, 670, 689, 692, 708, 743, 763, 766, 795, 828, 864, 875, 879, 898, 926, 942, 944, 970, 1000, 1004, 1017, 1018, 1030, 1045, 1062, 1104, 1119, 1127, 1164, 1174, 1178, 1181, 1209, 1236, 1255, 1260, 1270, 1275, 1299, 1316, 1328, 1334, 1349, 1359, 1362, 1374, 1394, 1403, 1417, 1426, 1458, 1472, 1486, 1497, 1559, 1625, 1652, 1669, 1702, 1703, 3060, 3067, 3086, 3090, 3094, 3108, 3139, 3149, 3185, 3191, 3216, 3235, 3488, 3536, 3575
Zero-point energy: 761 kJ/mol
Entropy at 298.15 K (vibrations below 60 cm^-1 counted as 60): 633.2 J/(mol K)
Rotational constants (GHz): 0.372, 0.165, 0.132

COCC(=O)CS, C4H8O2S:

Vibrational wavenumbers, cm⁻¹: 62, 86, 105, 170, 203, 234, 276, 352, 481, 499, 562, 719, 794, 824, 986, 1015, 1031, 1147, 1177, 1189, 1238, 1249, 1263, 1296, 1396, 1453, 1476, 1496, 1502, 1519, 1777, 2713, 2995, 3004, 3050, 3065, 3094, 3148, 3165
Zero-point energy: 310 kJ/mol
Entropy at 298.15 K (vibrations below 60 cm^-1 counted as 60): 388.1 J/(mol K)
Rotational constants (GHz): 2.570, 1.614, 1.090

O=C(O)c1nnn(C(=O)O)c1C(=O)OB(O)O, C5H4BN3O8:

Vibrational wavenumbers, cm⁻¹: 20, 39, 58, 70, 81, 112, 116, 129, 148, 230, 236, 271, 286, 336, 385, 446, 484, 492, 496, 554, 577, 598, 647, 659, 693, 697, 709, 717, 737, 769, 805, 821, 844, 858, 1016, 1053, 1085, 1096, 1180, 1213, 1241, 1281, 1322, 1339, 1359, 1389, 1445, 1502, 1541, 1629, 1797, 1805, 1901, 3658, 3769, 3777, 3900
Zero-point energy: 337 kJ/mol
Entropy at 298.15 K (vibrations below 60 cm^-1 counted as 60): 526.9 J/(mol K)
Rotational constants (GHz): 0.544, 0.423, 0.268

CSc1ccc(O)s1, C5H6OS2:

Vibrational wavenumbers, cm⁻¹: 54, 95, 154, 203, 232, 234, 354, 381, 413, 531, 566, 614, 718, 720, 732, 778, 876, 975, 989, 996, 1085, 1134, 1239, 1314, 1352, 1410, 1472, 1490, 1508, 1587, 3049, 3146, 3150, 3208, 3225, 3833
Zero-point energy: 262 kJ/mol
Entropy at 298.15 K (vibrations below 60 cm^-1 counted as 60): 388.9 J/(mol K)
Rotational constants (GHz): 3.695, 0.878, 0.785

CC(=O)CCCCc1ccc(C)cc1, C13H18O:

Vibrational wavenumbers, cm⁻¹: 12, 24, 31, 38, 45, 88, 104, 131, 192, 235, 267, 295, 304, 381, 390, 415, 462, 470, 478, 559, 610, 652, 711, 725, 748, 797, 808, 830, 851, 854, 885, 958, 960, 982, 984, 1008, 1023, 1037, 1041, 1065, 1088, 1114, 1132, 1166, 1198, 1202, 1229, 1239, 1246, 1259, 1321, 1329, 1338, 1352, 1372, 1386, 1406, 1413, 1417, 1444, 1456, 1475, 1484, 1486, 1494, 1497, 1499, 1502, 1556, 1622, 1666, 1775, 3018, 3021, 3035, 3037, 3043, 3044, 3060, 3077, 3082, 3097, 3103, 3114, 3126, 3160, 3164, 3164, 3177, 3182
Zero-point energy: 732 kJ/mol
Entropy at 298.15 K (vibrations below 60 cm^-1 counted as 60): 522.4 J/(mol K)
Rotational constants (GHz): 1.777, 0.247, 0.240